Bond dissociation enthalpies, calculated (isolated molecules, 298.15 K, some bonds left out, ±0.6 kcal/mol)

CC(=O)COc1cncnc1OC(F)(F)F:

bond,radicals formed,bond dissociation enthalpy (kcal/mol)
C-C,[CH3] (methyl radical) + O=[C]COc1cncnc1OC(F)(F)F,85.9
C-C,C[C]=O (acetyl radical) + [CH2]Oc1cncnc1OC(F)(F)F,80.5
C-O,[CH2]C(C)=O + [O]c1cncnc1OC(F)(F)F,60.1
C-O,CC(=O)C[O] + FC(F)(F)Oc1[c]cncn1,100.2
C-O,CC(=O)COc1[c]ncnc1 + [O]C(F)(F)F,105.8
C-O,CC(=O)COc1cncnc1[O] + F[C](F)F,80.4
C-F,CC(=O)COc1cncnc1O[C](F)F + [F] (fluorine atom),126.5
C-H,[CH2]C(=O)COc1cncnc1OC(F)(F)F + [H] (hydrogen atom),95.6
C-H,CC(=O)[CH]Oc1cncnc1OC(F)(F)F + [H] (hydrogen atom),88.3
C-H,CC(=O)COc1[c]ncnc1OC(F)(F)F + [H] (hydrogen atom),107.1
C-H,CC(=O)COc1cn[c]nc1OC(F)(F)F + [H] (hydrogen atom),110.8

CC(=O)COc1ncncc1CCO:

bond,radicals formed,bond dissociation enthalpy (kcal/mol)
C-C,[CH3] (methyl radical) + O=[C]COc1ncncc1CCO,85.1
C-C,C[C]=O (acetyl radical) + [CH2]Oc1ncncc1CCO,81.6
C-O,[CH2]C(C)=O + [O]c1ncncc1CCO,72.6
C-O,CC(=O)C[O] + OCCc1[c]ncnc1,105.3
C-C,CC(=O)COc1[c]cncn1 + [CH2]CO,107.9
C-C,[CH2]c1cncnc1OCC(C)=O + [CH2]O,75.8
C-O,[CH2]Cc1cncnc1OCC(C)=O + [OH] (hydroxyl radical),95.5
C-H,[CH2]C(=O)COc1ncncc1CCO + [H] (hydrogen atom),96.9
C-H,CC(=O)[CH]Oc1ncncc1CCO + [H] (hydrogen atom),88.8
C-H,CC(=O)COc1n[c]ncc1CCO + [H] (hydrogen atom),107.3
C-H,CC(=O)COc1ncn[c]c1CCO + [H] (hydrogen atom),108.3
C-H,CC(=O)COc1ncncc1[CH]CO + [H] (hydrogen atom),90.5
C-H,CC(=O)COc1ncncc1C[CH]O + [H] (hydrogen atom),94.1
O-H,CC(=O)COc1ncncc1CC[O] + [H] (hydrogen atom),104.8

CC(=O)CP(C)C1CC(F)(NOC(N)=O)C1:

bond,radicals formed,bond dissociation enthalpy (kcal/mol)
C-C,[CH3] (methyl radical) + CP(C[C]=O)C1CC(F)(NOC(N)=O)C1,85.0
C-C,C[C]=O (acetyl radical) + [CH2]P(C)C1CC(F)(NOC(N)=O)C1,78.9
C-P,[CH2]C(C)=O + C[P]C1CC(F)(NOC(N)=O)C1,68.1
C-P,CC(=O)C[P]C1CC(F)(NOC(N)=O)C1 + [CH3] (methyl radical),74.6
C-P,C[P]CC(C)=O + NC(=O)ONC1(F)C[CH]C1,73.6
C-F,CC(=O)CP(C)C1C[C](NOC(N)=O)C1 + [F] (fluorine atom),117.2
C-N,CC(=O)CP(C)C1C[C](F)C1 + [NH]OC(N)=O,81.8
N-O,CC(=O)CP(C)C1CC([NH])(F)C1 + NC([O])=O,56.3
C-O,CC(=O)CP(C)C1CC(F)(N[O])C1 + N[C]=O,70.5
C-N,CC(=O)CP(C)C1CC(F)(NO[C]=O)C1 + [NH2] (amino radical),104.3
C-H,[CH2]C(=O)CP(C)C1CC(F)(NOC(N)=O)C1 + [H] (hydrogen atom),96.4
C-H,CC(=O)[CH]P(C)C1CC(F)(NOC(N)=O)C1 + [H] (hydrogen atom),88.9
C-H,[CH2]P(CC(C)=O)C1CC(F)(NOC(N)=O)C1 + [H] (hydrogen atom),98.2
C-H,CC(=O)CP(C)[C]1CC(F)(NOC(N)=O)C1 + [H] (hydrogen atom),95.7
C-H,CC(=O)CP(C)C1[CH]C(F)(NOC(N)=O)C1 + [H] (hydrogen atom),101.6
N-H,CC(=O)CP(C)C1CC(F)([N]OC(N)=O)C1 + [H] (hydrogen atom),91.2
N-H,CC(=O)CP(C)C1CC(F)(NOC([NH])=O)C1 + [H] (hydrogen atom),113.6

CC(=O)CP(C)OCCc1nnoc1C(N)=O:

bond,radicals formed,bond dissociation enthalpy (kcal/mol)
C-C,[CH3] (methyl radical) + CP(C[C]=O)OCCc1nnoc1C(N)=O,85.1
C-C,C[C]=O (acetyl radical) + [CH2]P(C)OCCc1nnoc1C(N)=O,82.8
C-P,[CH2]C(C)=O + C[P]OCCc1nnoc1C(N)=O,68.7
C-P,CC(=O)C[P]OCCc1nnoc1C(N)=O + [CH3] (methyl radical),74.0
O-P,C[P]CC(C)=O + NC(=O)c1onnc1CC[O],89.2
C-O,CC(=O)CP(C)[O] + [CH2]Cc1nnoc1C(N)=O,58.7
C-C,[CH2]OP(C)CC(C)=O + [CH2]c1nnoc1C(N)=O,79.5
C-C,[CH2]COP(C)CC(C)=O + NC(=O)c1[c]nno1,119.6
C-N,CC(=O)CP(C)OCCc1nnoc1[C]=O + [NH2] (amino radical),104.0
C-H,[CH2]C(=O)CP(C)OCCc1nnoc1C(N)=O + [H] (hydrogen atom),97.2
C-H,CC(=O)[CH]P(C)OCCc1nnoc1C(N)=O + [H] (hydrogen atom),91.9
C-H,[CH2]P(CC(C)=O)OCCc1nnoc1C(N)=O + [H] (hydrogen atom),98.6
C-H,CC(=O)CP(C)O[CH]Cc1nnoc1C(N)=O + [H] (hydrogen atom),97.8
C-H,CC(=O)CP(C)OC[CH]c1nnoc1C(N)=O + [H] (hydrogen atom),93.3
N-H,CC(=O)CP(C)OCCc1nnoc1C([NH])=O + [H] (hydrogen atom),114.6

CC(=O)CS(=O)(=O)C(O)Oc1ncc(O)c(S(C)(=O)=O)c1NO:

bond,radicals formed,bond dissociation enthalpy (kcal/mol)
C-C,[CH3] (methyl radical) + CS(=O)(=O)c1c(O)cnc(OC(O)S(=O)(=O)C[C]=O)c1NO,89.6
C-C,C[C]=O (acetyl radical) + [CH2]S(=O)(=O)C(O)Oc1ncc(O)c(S(C)(=O)=O)c1NO,85.7
C-S,[CH2]C(C)=O + CS(=O)(=O)c1c(O)cnc(OC(O)[S](=O)=O)c1NO,62.2
C-S,CC(=O)C[S](=O)=O + CS(=O)(=O)c1c(O)cnc(O[CH]O)c1NO,66.9
C-O,CC(=O)CS(=O)(=O)[CH]Oc1ncc(O)c(S(C)(=O)=O)c1NO + [OH] (hydroxyl radical),97.2
C-O,CC(=O)CS(=O)(=O)[CH]O + CS(=O)(=O)c1c(O)cnc([O])c1NO,53.8
C-O,CC(=O)CS(=O)(=O)C(O)Oc1nc[c]c(S(C)(=O)=O)c1NO + [OH] (hydroxyl radical),116.3
C-S,CC(=O)CS(=O)(=O)C(O)Oc1ncc(O)[c]c1NO + C[S](=O)=O,86.6
C-S,CC(=O)CS(=O)(=O)C(O)Oc1ncc(O)c([S](=O)=O)c1NO + [CH3] (methyl radical),75.2
C-N,CC(=O)CS(=O)(=O)C(O)Oc1[c]c(S(C)(=O)=O)c(O)cn1 + [NH]O,87.8
N-O,CC(=O)CS(=O)(=O)C(O)Oc1ncc(O)c(S(C)(=O)=O)c1[NH] + [OH] (hydroxyl radical),47.2
C-H,[CH2]C(=O)CS(=O)(=O)C(O)Oc1ncc(O)c(S(C)(=O)=O)c1NO + [H] (hydrogen atom),96.5
C-H,CC(=O)[CH]S(=O)(=O)C(O)Oc1ncc(O)c(S(C)(=O)=O)c1NO + [H] (hydrogen atom),99.1
C-H,CC(=O)CS(=O)(=O)[C](O)Oc1ncc(O)c(S(C)(=O)=O)c1NO + [H] (hydrogen atom),96.7
C-H,CC(=O)CS(=O)(=O)C(O)Oc1n[c]c(O)c(S(C)(=O)=O)c1NO + [H] (hydrogen atom),110.3
O-H,CC(=O)CS(=O)(=O)C(O)Oc1ncc([O])c(S(C)(=O)=O)c1NO + [H] (hydrogen atom),91.1
C-H,[CH2]S(=O)(=O)c1c(O)cnc(OC(O)S(=O)(=O)CC(C)=O)c1NO + [H] (hydrogen atom),104.8
N-H,CC(=O)CS(=O)(=O)C(O)Oc1ncc(O)c(S(C)(=O)=O)c1[N]O + [H] (hydrogen atom),84.7
O-H,CC(=O)CS(=O)(=O)C(O)Oc1ncc(O)c(S(C)(=O)=O)c1N[O] + [H] (hydrogen atom),78.7

CC(=O)CSc1cnno1:

bond,radicals formed,bond dissociation enthalpy (kcal/mol)
C-C,[CH3] (methyl radical) + O=[C]CSc1cnno1,85.3
C-C,C[C]=O (acetyl radical) + [CH2]Sc1cnno1,76.9
C-S,[CH2]C(C)=O + [S]c1cnno1,61.6
C-H,[CH2]C(=O)CSc1cnno1 + [H] (hydrogen atom),95.9
C-H,CC(=O)[CH]Sc1cnno1 + [H] (hydrogen atom),86.1
C-H,CC(=O)CSc1[c]nno1 + [H] (hydrogen atom),123.0

CC(=O)C[Si](C)(C)CC(=O)c1nc(Cc2nnon2)co1:

bond,radicals formed,bond dissociation enthalpy (kcal/mol)
C-C,[CH3] (methyl radical) + C[Si](C)(C[C]=O)CC(=O)c1nc(Cc2nnon2)co1,85.4
C-C,C[C]=O (acetyl radical) + [CH2][Si](C)(C)CC(=O)c1nc(Cc2nnon2)co1,86.1
C-Si,[CH2]C(C)=O + C[Si](C)CC(=O)c1nc(Cc2nnon2)co1,89.4
C-Si,CC(=O)C[Si](C)CC(=O)c1nc(Cc2nnon2)co1 + [CH3] (methyl radical),94.7
C-Si,CC(=O)C[Si](C)C + [CH2]C(=O)c1nc(Cc2nnon2)co1,90.5
C-C,[CH2][Si](C)(C)CC(C)=O + O=[C]c1nc(Cc2nnon2)co1,92.8
C-C,CC(=O)C[Si](C)(C)C[C]=O + [c]1nc(Cc2nnon2)co1,106.0
C-C,CC(=O)C[Si](C)(C)CC(=O)c1n[c]co1 + [CH2]c1nnon1,102.3
C-C,[CH2]c1coc(C(=O)C[Si](C)(C)CC(C)=O)n1 + [c]1nnon1,105.8
C-H,[CH2]C(=O)C[Si](C)(C)CC(=O)c1nc(Cc2nnon2)co1 + [H] (hydrogen atom),96.5
C-H,CC(=O)[CH][Si](C)(C)CC(=O)c1nc(Cc2nnon2)co1 + [H] (hydrogen atom),96.9
C-H,[CH2][Si](C)(CC(C)=O)CC(=O)c1nc(Cc2nnon2)co1 + [H] (hydrogen atom),101.5
C-H,CC(=O)C[Si](C)(C)[CH]C(=O)c1nc(Cc2nnon2)co1 + [H] (hydrogen atom),96.9
C-H,CC(=O)C[Si](C)(C)CC(=O)c1nc([CH]c2nnon2)co1 + [H] (hydrogen atom),84.4
C-H,CC(=O)C[Si](C)(C)CC(=O)c1nc(Cc2nnon2)[c]o1 + [H] (hydrogen atom),121.5